## Geometry and vibrations (calculated, gas phase, Å, at the energy minimum)

### CN(c1nccnn1)[C@]12CCCCC[C@@H]1SCC2, C13H20N4S

Harmonic vibrations (cm^-1): 39, 67, 100, 110, 136, 160, 181, 194, 213, 266, 268, 270, 296, 332, 370, 376, 390, 410, 428, 473, 491, 510, 519, 550, 600, 606, 646, 694, 710, 756, 797, 817, 842, 846, 861, 864, 888, 920, 945, 960, 987, 993, 997, 1028, 1044, 1052, 1066, 1074, 1100, 1101, 1121, 1128, 1136, 1160, 1165, 1177, 1189, 1199, 1231, 1236, 1254, 1266, 1282, 1294, 1308, 1339, 1348, 1368, 1375, 1384, 1386, 1398, 1400, 1411, 1428, 1450, 1484, 1486, 1490, 1495, 1498, 1503, 1506, 1512, 1529, 1542, 1564, 1606, 3013, 3022, 3033, 3035, 3036, 3044, 3049, 3058, 3067, 3068, 3074, 3077, 3100, 3114, 3118, 3128, 3137, 3168, 3170, 3217
Zero-point energy: 205.5 kcal/mol
Entropy at 298.15 K (vibrations below 60 cm^-1 counted as 60): 519.3 J/(mol K)
Rotational constants (GHz): 0.618, 0.321, 0.275

38
CN(c1nccnn1)[C@]12CCCCC[C@@H]1SCC2 C13H20N4S
C 0.761 -0.935 1.671
N -0.215 -0.467 0.686
C -1.255 -1.316 0.457
N -1.073 -2.603 0.838
C -2.083 -3.409 0.585
C -3.243 -2.953 -0.035
N -3.377 -1.672 -0.357
N -2.386 -0.834 -0.101
C -0.202 0.921 0.162
C -0.592 0.996 -1.330
C 0.156 0.081 -2.288
C 1.661 0.314 -2.392
C 2.434 -0.125 -1.150
C 2.487 0.890 -0.007
C 1.176 1.617 0.324
S 1.240 2.372 2.001
C -0.515 2.039 2.341
C -1.153 1.810 0.981
H 0.246 -1.466 2.467
H 1.484 -1.623 1.232
H 1.277 -0.083 2.097
H -1.972 -4.446 0.879
H -4.078 -3.599 -0.259
H -0.429 2.034 -1.631
H -1.657 0.808 -1.419
H -0.018 -0.963 -2.014
H -0.292 0.215 -3.275
H 2.032 -0.253 -3.247
H 1.863 1.368 -2.612
H 2.000 -1.062 -0.795
H 3.466 -0.351 -1.425
H 2.884 0.402 0.882
H 3.210 1.667 -0.266
H 1.105 2.463 -0.358
H -0.605 1.158 2.976
H -0.944 2.891 2.862
H -2.135 1.346 1.053
H -1.261 2.765 0.464

### CN(c1nccnn1)[C@H]1CC[C@H]2CCCCC[C@H]2CC[C@H]1N, C17H29N5

Harmonic vibrations (cm^-1): 28, 38, 52, 82, 98, 110, 124, 138, 160, 177, 192, 216, 241, 243, 250, 270, 283, 314, 320, 326, 347, 352, 382, 385, 405, 444, 480, 487, 501, 528, 537, 558, 571, 642, 670, 695, 718, 782, 796, 809, 816, 837, 847, 855, 862, 880, 895, 904, 923, 957, 968, 973, 992, 996, 1010, 1015, 1029, 1044, 1063, 1072, 1079, 1082, 1101, 1107, 1119, 1124, 1140, 1144, 1149, 1155, 1168, 1169, 1194, 1205, 1234, 1235, 1242, 1253, 1261, 1280, 1289, 1297, 1316, 1330, 1333, 1343, 1360, 1361, 1371, 1374, 1376, 1386, 1388, 1392, 1397, 1400, 1402, 1414, 1420, 1423, 1429, 1447, 1458, 1482, 1488, 1491, 1493, 1494, 1497, 1502, 1504, 1508, 1514, 1536, 1550, 1571, 1604, 1658, 2991, 2992, 3005, 3009, 3012, 3012, 3020, 3021, 3022, 3027, 3040, 3040, 3047, 3058, 3060, 3060, 3061, 3067, 3068, 3071, 3097, 3101, 3101, 3122, 3168, 3169, 3218, 3498, 3580
Zero-point energy: 288.0 kcal/mol
Entropy at 298.15 K (vibrations below 60 cm^-1 counted as 60): 608.1 J/(mol K)
Rotational constants (GHz): 0.588, 0.142, 0.131

51
CN(c1nccnn1)[C@H]1CC[C@H]2CCCCC[C@H]2CC[C@H]1N C17H29N5
C -1.552 -3.590 -0.694
N -1.379 -2.302 -1.350
C -1.964 -2.110 -2.552
N -2.759 -3.102 -3.017
C -3.318 -2.855 -4.186
C -3.096 -1.662 -4.866
N -2.293 -0.731 -4.360
N -1.707 -0.946 -3.198
C -0.542 -1.247 -0.755
C -0.707 -1.205 0.769
C -0.879 0.201 1.357
C -0.017 1.365 0.858
C -0.636 2.647 1.450
C 0.245 3.896 1.528
C 1.100 3.951 2.795
C 2.249 2.951 2.876
C 1.868 1.498 2.595
C 1.490 1.264 1.125
C 2.143 -0.010 0.580
C 1.854 -0.276 -0.906
C 0.905 -1.424 -1.244
N 1.459 -2.676 -0.712
H -2.572 -3.724 -0.335
H -0.863 -3.645 0.142
H -1.340 -4.401 -1.388
H -3.963 -3.623 -4.595
H -3.548 -1.443 -5.821
H -0.911 -0.318 -1.184
H 0.118 -1.739 1.233
H -1.610 -1.755 1.037
H -0.773 0.129 2.444
H -1.917 0.504 1.185
H -0.138 1.430 -0.228
H -1.536 2.871 0.872
H -0.985 2.428 2.465
H 0.870 3.990 0.635
H -0.409 4.770 1.531
H 0.434 3.794 3.650
H 1.510 4.957 2.908
H 3.027 3.238 2.162
H 2.699 3.024 3.868
H 1.055 1.187 3.258
H 2.722 0.865 2.847
H 1.944 2.081 0.552
H 3.220 0.114 0.712
H 1.875 -0.875 1.185
H 1.482 0.632 -1.384
H 2.794 -0.507 -1.416
H 0.834 -1.447 -2.337
H 2.454 -2.705 -0.894
H 1.062 -3.470 -1.199

### CN(c1nccnn1)[C@H]1CC[C@H]2CCCCC[C@H]2CC[C@@H]1N, C17H29N5

Harmonic vibrations (cm^-1): 33, 41, 55, 80, 95, 121, 138, 143, 160, 171, 192, 200, 228, 247, 267, 272, 301, 305, 312, 331, 364, 378, 390, 397, 402, 432, 455, 471, 506, 522, 546, 559, 572, 625, 643, 673, 702, 764, 786, 792, 813, 825, 853, 855, 862, 878, 913, 918, 930, 964, 968, 992, 993, 1008, 1026, 1028, 1038, 1049, 1066, 1069, 1075, 1095, 1101, 1113, 1122, 1125, 1132, 1144, 1151, 1155, 1165, 1177, 1190, 1199, 1217, 1239, 1244, 1262, 1266, 1271, 1290, 1295, 1316, 1325, 1334, 1339, 1357, 1365, 1372, 1373, 1376, 1381, 1389, 1390, 1392, 1402, 1404, 1406, 1420, 1428, 1436, 1443, 1456, 1479, 1487, 1490, 1491, 1493, 1495, 1500, 1505, 1506, 1514, 1525, 1551, 1570, 1605, 1654, 2978, 2999, 3002, 3015, 3015, 3018, 3020, 3024, 3030, 3032, 3035, 3036, 3046, 3052, 3054, 3061, 3062, 3067, 3068, 3077, 3081, 3099, 3112, 3121, 3158, 3167, 3218, 3476, 3569
Zero-point energy: 287.9 kcal/mol
Entropy at 298.15 K (vibrations below 60 cm^-1 counted as 60): 606.7 J/(mol K)
Rotational constants (GHz): 0.595, 0.148, 0.137

51
CN(c1nccnn1)[C@H]1CC[C@H]2CCCCC[C@H]2CC[C@@H]1N C17H29N5
C 2.771 1.976 1.592
N 2.591 0.836 0.709
C 3.685 0.361 0.066
N 4.890 0.776 0.515
C 5.924 0.250 -0.109
C 5.766 -0.660 -1.149
N 4.552 -1.017 -1.558
N 3.494 -0.504 -0.958
C 1.255 0.634 0.143
C 0.252 0.328 1.268
C -0.610 -0.910 1.018
C -1.320 -0.994 -0.332
C -1.924 -2.392 -0.545
C -2.705 -3.019 0.613
C -3.784 -2.155 1.283
C -4.405 -1.066 0.411
C -3.542 0.189 0.287
C -2.339 0.110 -0.652
C -1.749 1.524 -0.796
C -0.423 1.649 -1.558
C 0.857 1.841 -0.729
N 2.003 2.188 -1.572
H 3.531 1.761 2.336
H 3.073 2.862 1.029
H 1.828 2.172 2.093
H 6.908 0.561 0.220
H 6.600 -1.101 -1.672
H 1.345 -0.236 -0.503
H 0.820 0.147 2.181
H -0.375 1.197 1.469
H 0.039 -1.788 1.093
H -1.332 -0.998 1.831
H -0.548 -0.907 -1.101
H -1.111 -3.080 -0.791
H -2.561 -2.354 -1.432
H -2.005 -3.357 1.378
H -3.172 -3.925 0.220
H -3.373 -1.670 2.172
H -4.572 -2.816 1.647
H -4.644 -1.458 -0.581
H -5.356 -0.773 0.860
H -4.169 1.013 -0.062
H -3.200 0.478 1.288
H -2.728 -0.154 -1.643
H -1.656 1.992 0.185
H -2.504 2.116 -1.320
H -0.482 2.532 -2.199
H -0.282 0.803 -2.236
H 0.687 2.691 -0.058
H 1.756 2.951 -2.190
H 2.245 1.399 -2.161

### CN(c1nccnn1)[C@H]1CC[C@H]2CCCCC[C@@H]2CC[C@H]1N, C17H29N5

Harmonic vibrations (cm^-1): 27, 37, 44, 59, 85, 113, 122, 127, 148, 187, 197, 201, 237, 254, 257, 261, 294, 305, 312, 323, 340, 358, 376, 399, 405, 433, 464, 480, 498, 527, 550, 568, 595, 643, 658, 681, 702, 779, 796, 808, 816, 828, 845, 855, 856, 860, 877, 901, 937, 956, 967, 979, 984, 992, 1000, 1019, 1032, 1044, 1054, 1069, 1071, 1087, 1108, 1117, 1124, 1131, 1137, 1141, 1151, 1153, 1158, 1186, 1192, 1202, 1227, 1234, 1250, 1258, 1271, 1274, 1288, 1295, 1316, 1329, 1337, 1341, 1357, 1368, 1371, 1377, 1381, 1385, 1391, 1396, 1398, 1400, 1405, 1414, 1418, 1427, 1432, 1447, 1458, 1482, 1483, 1486, 1488, 1491, 1494, 1502, 1505, 1508, 1509, 1514, 1550, 1570, 1605, 1661, 3005, 3006, 3010, 3012, 3013, 3014, 3017, 3026, 3031, 3042, 3045, 3050, 3051, 3053, 3054, 3056, 3061, 3064, 3066, 3073, 3079, 3088, 3100, 3110, 3167, 3191, 3217, 3500, 3582
Zero-point energy: 287.9 kcal/mol
Entropy at 298.15 K (vibrations below 60 cm^-1 counted as 60): 613.1 J/(mol K)
Rotational constants (GHz): 0.637, 0.139, 0.135

51
CN(c1nccnn1)[C@H]1CC[C@H]2CCCCC[C@@H]2CC[C@H]1N C17H29N5
C -2.070 -0.308 3.188
N -0.662 -0.436 2.833
C 0.234 -0.564 3.835
N -0.257 -0.776 5.078
C 0.659 -0.951 6.008
C 2.020 -0.909 5.714
N 2.439 -0.653 4.480
N 1.550 -0.464 3.522
C -0.192 -0.131 1.475
C -1.119 -0.785 0.444
C -0.416 -1.396 -0.771
C 0.583 -0.498 -1.506
C 1.258 -1.258 -2.659
C 0.362 -1.859 -3.743
C -0.156 -0.865 -4.773
C -0.957 0.296 -4.197
C -0.130 1.243 -3.326
C -0.038 0.879 -1.844
C 0.687 2.025 -1.123
C 1.089 1.840 0.342
C 0.017 1.399 1.352
N -1.271 2.086 1.231
H -2.632 -0.082 2.291
H -2.217 0.505 3.897
H -2.437 -1.226 3.641
H 0.309 -1.122 7.019
H 2.783 -1.059 6.462
H 0.791 -0.593 1.404
H -1.889 -0.080 0.130
H -1.652 -1.597 0.939
H 0.110 -2.302 -0.454
H -1.197 -1.718 -1.464
H 1.398 -0.313 -0.804
H 2.003 -0.611 -3.131
H 1.822 -2.073 -2.199
H 0.936 -2.625 -4.269
H -0.481 -2.381 -3.285
H -0.769 -1.400 -5.502
H 0.694 -0.453 -5.327
H -1.808 -0.085 -3.623
H -1.380 0.863 -5.029
H -0.568 2.244 -3.377
H 0.876 1.337 -3.747
H -1.074 0.864 -1.488
H 1.604 2.248 -1.679
H 0.069 2.924 -1.212
H 1.465 2.809 0.682
H 1.937 1.157 0.430
H 0.417 1.678 2.328
H -1.562 2.131 0.262
H -1.181 3.045 1.542

### CN(c1nccnn1)c1occc1B(O)OP(C)C, C10H14BN4O3P

Harmonic vibrations (cm^-1): 24, 36, 44, 57, 71, 76, 90, 120, 148, 157, 164, 191, 200, 218, 238, 256, 288, 296, 320, 348, 365, 386, 393, 512, 532, 574, 591, 640, 648, 657, 684, 699, 726, 727, 739, 776, 779, 815, 833, 867, 876, 884, 887, 901, 913, 974, 995, 1014, 1030, 1064, 1067, 1088, 1129, 1135, 1150, 1164, 1180, 1190, 1207, 1311, 1315, 1328, 1353, 1369, 1382, 1419, 1444, 1456, 1465, 1468, 1474, 1482, 1488, 1502, 1537, 1549, 1573, 1605, 1649, 3027, 3031, 3040, 3120, 3124, 3127, 3131, 3132, 3166, 3172, 3214, 3259, 3291, 3783
Zero-point energy: 157.1 kcal/mol
Entropy at 298.15 K (vibrations below 60 cm^-1 counted as 60): 597.5 J/(mol K)
Rotational constants (GHz): 0.428, 0.350, 0.246

33
CN(c1nccnn1)c1occc1B(O)OP(C)C C10H14BN4O3P
C -0.945 -2.029 -1.423
N -1.424 -1.091 -0.414
C -0.902 -1.133 0.846
N -1.343 -0.213 1.727
C -0.843 -0.337 2.937
C 0.065 -1.352 3.250
N 0.470 -2.212 2.328
N -0.010 -2.105 1.094
C -2.013 0.090 -0.867
O -3.353 0.049 -1.068
C -3.700 1.276 -1.554
C -2.613 2.072 -1.661
C -1.484 1.297 -1.216
B 0.005 1.696 -1.125
O 0.385 2.929 -1.556
O 0.883 0.769 -0.609
P 2.511 1.035 -0.428
C 3.104 -0.579 -1.022
C 2.646 0.750 1.366
H 0.074 -1.787 -1.728
H -1.611 -1.961 -2.279
H -0.962 -3.037 -1.023
H -1.167 0.378 3.683
H 0.480 -1.473 4.239
H -4.744 1.413 -1.766
H -2.594 3.088 -2.014
H 1.334 3.069 -1.475
H 4.164 -0.677 -0.787
H 2.986 -0.642 -2.103
H 2.549 -1.388 -0.544
H 2.207 -0.208 1.645
H 2.145 1.554 1.903
H 3.700 0.758 1.646

### CN(c1ncn[nH]1)[C@]1(/C=N/O)CCN[C@H]1/C=N/O, C9H15N7O2

Harmonic vibrations (cm^-1): 47, 54, 67, 74, 79, 102, 131, 166, 188, 192, 206, 214, 231, 274, 310, 324, 329, 360, 390, 397, 413, 434, 476, 518, 559, 598, 612, 645, 672, 753, 765, 806, 826, 840, 864, 900, 957, 965, 975, 976, 980, 993, 1020, 1034, 1069, 1075, 1118, 1131, 1138, 1157, 1162, 1184, 1197, 1211, 1246, 1257, 1266, 1272, 1281, 1304, 1327, 1338, 1354, 1360, 1385, 1432, 1440, 1447, 1456, 1467, 1493, 1498, 1516, 1517, 1533, 1596, 1699, 1703, 3025, 3033, 3034, 3066, 3096, 3117, 3118, 3136, 3142, 3153, 3269, 3519, 3558, 3836, 3842
Zero-point energy: 167.7 kcal/mol
Entropy at 298.15 K (vibrations below 60 cm^-1 counted as 60): 555.8 J/(mol K)
Rotational constants (GHz): 0.540, 0.356, 0.286

33
CN(c1ncn[nH]1)[C@]1(/C=N/O)CCN[C@H]1/C=N/O C9H15N7O2
C -0.259 2.442 0.676
N 0.383 1.202 0.226
C 1.478 0.886 1.035
N 1.642 1.190 2.312
C 2.887 0.709 2.573
N 3.492 0.127 1.554
N 2.579 0.273 0.567
C -0.596 0.124 -0.018
C -1.472 0.600 -1.144
N -2.738 0.548 -1.047
O -3.342 1.020 -2.217
C -1.397 -0.334 1.210
C -1.799 -1.782 0.899
N -1.037 -2.144 -0.313
C 0.073 -1.212 -0.435
C 0.623 -1.224 -1.825
N 1.875 -1.071 -2.005
O 2.193 -1.078 -3.365
H -1.004 2.740 -0.057
H 0.498 3.217 0.746
H -0.735 2.337 1.653
H 3.358 0.787 3.537
H 2.718 -0.125 -0.354
H -0.994 0.987 -2.042
H -4.277 0.927 -2.023
H -2.259 0.301 1.394
H -0.735 -0.286 2.075
H -1.561 -2.435 1.742
H -2.863 -1.865 0.691
H -0.712 -3.099 -0.286
H 0.885 -1.413 0.271
H -0.055 -1.356 -2.664
H 3.149 -0.992 -3.366